Computed electron affinities of radicals (isolated molecules, 298.15 K, machine-learned potential, ±0.4 kcal/mol):

radical: anion; electron affinity (kcal/mol)
[NH]CNC1CCCSC1: [NH-]CNC1CCCSC1; 26.7
NC[N]C1CCCSC1: NC[N-]C1CCCSC1; 31.3
[NH]C(=O)NC=O: [NH-]C(=O)NC=O; 80.3
NC(=O)[N]C=O: NC(=O)[N-]C=O; 85.3